## Bonds broken and formed, computed (isolated molecules, 298.15 K, bond dissociation enthalpies in kJ/mol, ±2 kJ/mol)

CC(=O)NCC(=O)NCS(C)(=O)=O + F (hydrogen fluoride) → CC(=O)F + CS(=O)(=O)CNC(=O)CN
Broken: C-N in CC(=O)NCC(=O)NCS(C)(=O)=O 408, F-H in F (hydrogen fluoride) 570
Formed: C-F in CC(=O)F 509, N-H in CS(=O)(=O)CNC(=O)CN 420
ΔH = 978 - 929 = 49 kJ/mol